Reaction enthalpies from bond strengths, computed (isolated molecules, 298.15 K, bond dissociation enthalpies in kJ/mol, ±2 kJ/mol)

NCC1CCCC(CO)N1 + O (water) → OO (hydrogen peroxide) + CC1CCCC(CN)N1; broken O-C in NCC1CCCC(CO)N1 403, O-H in O (water) 496; formed O-O in OO (hydrogen peroxide) 210, C-H in CC1CCCC(CN)N1 428; ΔH 899 - 638 = 261 kJ/mol